**Reaction energies (calculated, isolated molecules, 298.15 K, from a machine-learned potential, ±0.03 eV)**

reaction,type,heat of reaction (eV),Gibbs energy of reaction (eV)
Cc1cnccc1CN + O[N+](=O)[O-] ⇌ Cc1c(CN)ccnc1[N+](=O)[O-] + O,nitration of the aromatic ring with nitric acid,-1.212,-1.143
Cc1cnccc1CN + ClCl ⇌ NCc1ccncc1CCl + Cl,chlorination of a saturated carbon,-1.220,-1.175
Cc1cnccc1CN + O[N+](=O)[O-] ⇌ Cc1cncc([N+](=O)[O-])c1CN + O,nitration of the aromatic ring with nitric acid,-1.216,-1.120
Cc1cnccc1CN + C ⇌ CN + Cc1ccncc1C,exchange of groups with methane,0.118,0.042
Cc1cnccc1CN + ClCl ⇌ Cc1cncc(Cl)c1CN + Cl,chlorination of the aromatic ring,-1.272,-1.231
Cc1cnccc1CN + ClCl ⇌ Cc1cnccc1C(N)Cl + Cl,chlorination of a saturated carbon,-1.470,-1.419
Cc1cnccc1CN + ClCl ⇌ Cc1c(CN)ccnc1Cl + Cl,chlorination of the aromatic ring,-1.351,-1.315
Cc1cnccc1O + ClCl ⇌ Cc1c(O)ccnc1Cl + Cl,chlorination of the aromatic ring,-1.323,-1.304
Cc1cnccc1O + ClCl ⇌ Oc1ccncc1CCl + Cl,chlorination of a saturated carbon,-1.196,-1.158
Cc1cnccc1O + ClCl ⇌ Cc1cncc(Cl)c1O + Cl,chlorination of the aromatic ring,-1.306,-1.281
Cc1cnccc1O + O[N+](=O)[O-] ⇌ Cc1c(O)ccnc1[N+](=O)[O-] + O,nitration of the aromatic ring with nitric acid,-1.166,-1.117
Cc1cnccc1O + O[N+](=O)[O-] ⇌ Cc1cnc([N+](=O)[O-])cc1O + O,nitration of the aromatic ring with nitric acid,-1.276,-1.219